## Computed tautomers (gas phase, 298.15 K, ±0.6 kcal/mol)

tautomer A	tautomer B	ΔH (A to B) (kcal/mol)	ΔG (A to B) (kcal/mol)	B at equilibrium (%)
C=C(O)Oc1cccc(CCCO)c1	CC(=O)Oc1cccc(CCCO)c1	-26.3	-26.0	>99